**Bonds broken and formed, computed (gas phase, 298.15 K, bond dissociation enthalpies in kcal/mol, from a machine-learned potential, ±0.5 kcal/mol)**

NCC(=O)CCC=O + F → O=CCF + CC(=O)CN; broken C-C in NCC(=O)CCC=O 79.2, F-H in F 136.3; formed C-F in O=CCF 102.3, C-H in CC(=O)CN 96.5; ΔH 215.5 - 198.8 = 16.7 kcal/mol

C=CC1CCCC(Br)N1 + N → C=CC1CCCC(N)N1 + Br; broken C-Br in C=CC1CCCC(Br)N1 70.4, N-H in N 107.2; formed C-N in C=CC1CCCC(N)N1 83.0, Br-H in Br 87.2; ΔH 177.6 - 170.2 = 7.4 kcal/mol